Computed reaction enthalpies from bond strengths (isolated molecules, 298.15 K, bond dissociation enthalpies in kcal/mol, ±0.5 kcal/mol):

CCOC(=O)NCOC + ClCl → Cl + CCOC(=O)NC(Cl)OC
Broken: H-C in CCOC(=O)NCOC 95.7, Cl-Cl in ClCl 57.8
Formed: H-Cl in Cl 103.0, C-Cl in CCOC(=O)NC(Cl)OC 82.2
ΔH = 153.5 - 185.2 = -31.7 kcal/mol